**Geometry and vibrations of CS(=O)(=O)[C@H]1OC[C@H](OCS(N)(=O)=O)C[C@@H]1OCc1nnsn1, C9H16N4O7S3 (calculated, gas phase, Å, at the energy minimum)**

39
CS(=O)(=O)[C@H]1OC[C@H](OCS(N)(=O)=O)C[C@@H]1OCc1nnsn1
C 4.3487 0.5337 -1.4895
S 3.2780 0.7360 -0.1049
O 3.2918 -0.4757 0.6653
O 3.5809 1.9821 0.5353
C 1.6393 0.8916 -0.8532
O 1.5779 -0.0984 -1.8514
C 0.3265 -0.1313 -2.5357
C -0.7854 -0.4296 -1.5479
O -2.0219 -0.4465 -2.2531
C -2.8430 -1.5378 -1.9954
S -3.6276 -1.5751 -0.3689
N -2.4297 -2.0464 0.6457
O -4.0164 -0.2463 -0.0268
O -4.5632 -2.6527 -0.4528
C -0.7934 0.6515 -0.4854
C 0.5535 0.6926 0.2084
O 0.5665 1.7700 1.1266
C 1.0057 1.4493 2.4279
C -0.1176 0.9191 3.2752
N -0.9741 -0.0437 2.8053
N -1.8601 -0.3713 3.6954
S -1.5969 0.5104 5.0616
N -0.3247 1.3373 4.5090
H 4.2439 1.3931 -2.1458
H 4.1050 -0.3918 -1.9985
H 5.3498 0.5011 -1.0652
H 1.5761 1.9042 -1.2690
H 0.4156 -0.9114 -3.2869
H 0.1345 0.8263 -3.0307
H -0.5993 -1.4060 -1.0937
H -3.6836 -1.4891 -2.6844
H -2.3306 -2.4978 -2.0975
H -2.1682 -1.3428 1.3273
H -2.6356 -2.9437 1.0604
H -1.5758 0.4934 0.2510
H -0.9866 1.6158 -0.9615
H 0.7426 -0.2568 0.7156
H 1.8215 0.7227 2.4074
H 1.3761 2.3642 2.8808

Frequencies (harmonic, cm-1): 16, 32, 40, 43, 50, 64, 85, 93, 102, 134, 145, 180, 183, 197, 205, 223, 246, 264, 269, 286, 298, 320, 334, 356, 366, 396, 415, 440, 443, 481, 490, 505, 520, 534, 547, 561, 583, 585, 619, 628, 678, 740, 768, 769, 809, 829, 873, 898, 903, 934, 963, 970, 980, 984, 992, 1013, 1016, 1036, 1064, 1088, 1122, 1133, 1138, 1160, 1167, 1172, 1186, 1201, 1202, 1220, 1263, 1280, 1294, 1300, 1312, 1323, 1347, 1350, 1353, 1357, 1366, 1384, 1393, 1397, 1417, 1425, 1432, 1454, 1463, 1465, 1491, 1500, 1504, 1515, 1604, 3020, 3021, 3038, 3047, 3049, 3055, 3066, 3066, 3133, 3135, 3144, 3149, 3168, 3195, 3496, 3627
Zero-point energy: 182.5 kcal/mol
Entropy at 298.15 K (vibrations below 60 cm^-1 counted as 60): 667.0 J/(mol K)
Rotational constants (GHz): 0.232, 0.168, 0.105